Bond lengths and angles, calculated (isolated molecules, atoms numbered as in the SMILES, hydrogens last)

CC(=O)c1ccc(N)cc1C(C)C:

| bond | length (Å) |
| --- | --- |
| C1-C2 | 1.515 |
| C2=O3 | 1.218 |
| C2-C4 | 1.487 |
| C4:C5 | 1.401 |
| C5:C6 | 1.382 |
| C6:C7 | 1.394 |
| C7-N8 | 1.388 |
| C7:C9 | 1.396 |
| C9:C10 | 1.391 |
| C10-C11 | 1.516 |
| C11-C12 | 1.529 |
| C11-C13 | 1.527 |
| C10:C4 | 1.415 |

| angle | value (degrees) |
| --- | --- |
| C1-C2-O3 | 119.1 |
| C1-C2-C4 | 118.2 |
| O3-C2-C4 | 122.7 |
| C2-C4-C5 | 118.1 |
| C2-C4-C10 | 123.4 |
| C5-C4-C10 | 118.5 |
| C4-C5-C6 | 122.4 |
| C5-C6-C7 | 119.3 |
| C6-C7-N8 | 120.7 |
| C6-C7-C9 | 118.8 |
| N8-C7-C9 | 120.4 |
| C7-C9-C10 | 122.7 |
| C9-C10-C11 | 118.7 |
| C9-C10-C4 | 118.3 |

CC(=O)c1ccc(N)cc1Cl:

| bond | length (Å) |
| --- | --- |
| C1-C2 | 1.507 |
| C2=O3 | 1.216 |
| C2-C4 | 1.499 |
| C4:C5 | 1.403 |
| C5:C6 | 1.379 |
| C6:C7 | 1.399 |
| C7-N8 | 1.385 |
| C7:C9 | 1.394 |
| C9:C10 | 1.388 |
| C10-Cl11 | 1.737 |
| C10:C4 | 1.397 |

| angle | value (degrees) |
| --- | --- |
| C1-C2-O3 | 119.7 |
| C1-C2-C4 | 121.5 |
| O3-C2-C4 | 118.7 |
| C2-C4-C5 | 115.6 |
| C2-C4-C10 | 128.1 |
| C5-C4-C10 | 116.3 |
| C4-C5-C6 | 122.6 |
| C5-C6-C7 | 120.0 |
| C6-C7-N8 | 120.8 |
| C6-C7-C9 | 118.6 |
| N8-C7-C9 | 120.5 |
| C7-C9-C10 | 120.4 |
| C9-C10-Cl11 | 115.4 |
| C9-C10-C4 | 122.0 |

CC(=O)c1ccc([N+](=O)[O-])c(C(F)(F)F)c1:

| bond | length (Å) |
| --- | --- |
| C1-C2 | 1.505 |
| C2=O3 | 1.212 |
| C2-C4 | 1.502 |
| C4:C5 | 1.394 |
| C5:C6 | 1.384 |
| C6:C7 | 1.387 |
| C7-N8 | 1.468 |
| N8=O9 | 1.221 |
| N8-O10 | 1.219 |
| C7:C11 | 1.392 |
| C11-C12 | 1.512 |
| C12-F13 | 1.339 |
| C12-F14 | 1.330 |
| C12-F15 | 1.333 |
| C11:C16 | 1.391 |
| C16:C4 | 1.392 |

| angle | value (degrees) |
| --- | --- |
| C1-C2-O3 | 121.7 |
| C1-C2-C4 | 118.6 |
| O3-C2-C4 | 119.7 |
| C2-C4-C5 | 118.4 |
| C2-C4-C16 | 122.0 |
| C5-C4-C16 | 119.7 |
| C4-C5-C6 | 120.1 |
| C5-C6-C7 | 119.3 |
| C6-C7-N8 | 116.2 |
| C6-C7-C11 | 122.0 |
| N8-C7-C11 | 121.8 |
| C7-N8-O9 | 116.7 |
| C7-N8-O10 | 117.1 |
| O9-N8-O10 | 126.1 |

CC(C)(C)c1cc(C=O)ccc1S:

| bond | length (Å) |
| --- | --- |
| C1-C2 | 1.535 |
| C2-C3 | 1.535 |
| C2-C4 | 1.531 |
| C2-C5 | 1.534 |
| C5:C6 | 1.393 |
| C6:C7 | 1.393 |
| C7-C8 | 1.474 |
| C8=O9 | 1.211 |
| C7:C10 | 1.388 |
| C10:C11 | 1.383 |
| C11:C12 | 1.399 |
| C12-S13 | 1.770 |
| C12:C5 | 1.419 |

| angle | value (degrees) |
| --- | --- |
| C1-C2-C3 | 110.8 |
| C1-C2-C4 | 106.6 |
| C1-C2-C5 | 110.7 |
| C3-C2-C4 | 106.6 |
| C3-C2-C5 | 110.4 |
| C4-C2-C5 | 111.6 |
| C2-C5-C6 | 119.7 |
| C2-C5-C12 | 123.9 |
| C6-C5-C12 | 116.4 |
| C5-C6-C7 | 123.0 |
| C6-C7-C8 | 120.4 |
| C6-C7-C10 | 119.6 |
| C8-C7-C10 | 119.9 |
| C7-C8-O9 | 124.6 |

CC(C)(C)c1ccc(C(=O)O)c(O)c1:

| bond | length (Å) |
| --- | --- |
| C1-C2 | 1.527 |
| C2-C3 | 1.533 |
| C2-C4 | 1.533 |
| C2-C5 | 1.525 |
| C5:C6 | 1.403 |
| C6:C7 | 1.382 |
| C7:C8 | 1.399 |
| C8-C9 | 1.461 |
| C9=O10 | 1.220 |
| C9-O11 | 1.342 |
| C8:C12 | 1.406 |
| C12-O13 | 1.342 |
| C12:C14 | 1.393 |
| C14:C5 | 1.390 |

| angle | value (degrees) |
| --- | --- |
| C1-C2-C3 | 108.4 |
| C1-C2-C4 | 108.3 |
| C1-C2-C5 | 112.2 |
| C3-C2-C4 | 109.3 |
| C3-C2-C5 | 109.3 |
| C4-C2-C5 | 109.3 |
| C2-C5-C6 | 122.4 |
| C2-C5-C14 | 119.1 |
| C6-C5-C14 | 118.5 |
| C5-C6-C7 | 120.5 |
| C6-C7-C8 | 121.1 |
| C7-C8-C9 | 121.8 |
| C7-C8-C12 | 118.8 |
| C9-C8-C12 | 119.4 |

CC(C)(C)c1ccc(C(F)(F)F)c(C(C)(C)C)c1:

| bond | length (Å) |
| --- | --- |
| C1-C2 | 1.533 |
| C2-C3 | 1.532 |
| C2-C4 | 1.526 |
| C2-C5 | 1.524 |
| C5:C6 | 1.386 |
| C6:C7 | 1.387 |
| C7:C8 | 1.393 |
| C8-C9 | 1.511 |
| C9-F10 | 1.340 |
| C9-F11 | 1.340 |
| C9-F12 | 1.343 |
| C8:C13 | 1.419 |
| C13-C14 | 1.543 |
| C14-C15 | 1.535 |
| C14-C16 | 1.536 |
| C14-C17 | 1.536 |
| C13:C18 | 1.397 |
| C18:C5 | 1.397 |

| angle | value (degrees) |
| --- | --- |
| C1-C2-C3 | 109.4 |
| C1-C2-C4 | 108.4 |
| C1-C2-C5 | 109.2 |
| C3-C2-C4 | 108.3 |
| C3-C2-C5 | 109.7 |
| C4-C2-C5 | 111.9 |
| C2-C5-C6 | 123.2 |
| C2-C5-C18 | 119.4 |
| C6-C5-C18 | 117.4 |
| C5-C6-C7 | 119.7 |
| C6-C7-C8 | 122.3 |
| C7-C8-C9 | 114.1 |
| C7-C8-C13 | 119.9 |
| C9-C8-C13 | 126.0 |